**Calculated enthalpies of homolysis (gas phase, 298.15 K, some bonds left out, from a machine-learned potential, ±1.8 kJ/mol)**

CCC#CCF

bond	radicals formed	enthalpy of homolysis (kJ/mol)
C-C	[CH3] + [CH2]C#CCF	330
C-H	C[CH]C#CCF + [H]	370
C-H	CCC#C[CH]F + [H]	371
C-F	[CH2]C#CCC + [F]	410
C-H	[CH2]CC#CCF + [H]	428
C-C	[C]#CCC + [CH2]F	515
C-C	[CH2]C + [C]#CCF	524

C#CC(Cl)Cl

bond	radicals formed	enthalpy of homolysis (kJ/mol)
C-Cl	C#C[CH]Cl + [Cl]	273
C-H	C#C[C](Cl)Cl + [H]	354
C-C	[C]#C + Cl[CH]Cl	481
C-H	[C]#CC(Cl)Cl + [H]	562

S=C(S)CCl

bond	radicals formed	enthalpy of homolysis (kJ/mol)
C-Cl	[CH2]C(=S)S + [Cl]	283
C-S	S=[C]CCl + [SH]	313
C-C	S=[C]S + [CH2]Cl	320
S-H	[S]C(=S)CCl + [H]	329
C-H	S=C(S)[CH]Cl + [H]	340

CC(C(=O)O)N(C)C

bond	radicals formed	enthalpy of homolysis (kJ/mol)
C-C	[CH3] + CN(C)[CH]C(=O)O	298
C-N	C[CH]C(=O)O + C[N]C	300
C-N	C[N]C(C)C(=O)O + [CH3]	327
C-H	C[C](C(=O)O)N(C)C + [H]	348
C-C	C[CH]N(C)C + O=[C]O	353
C-H	[CH2]N(C)C(C)C(=O)O + [H]	394
C-H	[CH2]C(C(=O)O)N(C)C + [H]	427
C-O	CC([C]=O)N(C)C + [OH]	453

FCC1CCN1

bond	radicals formed	enthalpy of homolysis (kJ/mol)
C-C	[CH2]F + [CH]1CCN1	373
C-H	FC[C]1CCN1 + [H]	387
C-H	FCC1C[CH]N1 + [H]	394
N-H	FCC1CC[N]1 + [H]	398
C-H	F[CH]C1CCN1 + [H]	416
C-H	FCC1[CH]CN1 + [H]	427
C-F	[F] + [CH2]C1CCN1	469

CN(C)c1cocn1

bond	radicals formed	enthalpy of homolysis (kJ/mol)
C-N	[CH3] + C[N]c1cocn1	291
C-H	[CH2]N(C)c1cocn1 + [H]	386
C-N	C[N]C + [c]1cocn1	433
C-H	CN(C)c1[c]ocn1 + [H]	476
C-H	CN(C)c1co[c]n1 + [H]	496

NCc1cc(F)on1

bond	radicals formed	enthalpy of homolysis (kJ/mol)
C-N	[NH2] + [CH2]c1cc(F)on1	321
C-H	N[CH]c1cc(F)on1 + [H]	349
N-H	[NH]Cc1cc(F)on1 + [H]	422
C-C	[CH2]N + Fc1c[c]no1	425
C-H	NCc1[c]c(F)on1 + [H]	515
C-F	NCc1c[c]on1 + [F]	541

C#CC=[N+](C)[O-]

bond	radicals formed	enthalpy of homolysis (kJ/mol)
C-H	C#CC=[N+]([CH2])[O-] + [H]	385
C-H	C#C[C]=[N+](C)[O-] + [H]	456
C-H	[C]#CC=[N+](C)[O-] + [H]	496
C-C	[C]#C + [CH]=[N+](C)[O-]	591